Distorted molecules: calculated forces (kJ/mol/Å, ±0.9) and positions (Å); atoms in the order of the SMILES, hydrogens last

## O=C1N[C@@H]([SiH3])[C@@H]1Cc1ccccc1

Energy above the relaxed shape: 37.5 kJ/mol

atom	Fx (kJ/mol/Å)	Fy (kJ/mol/Å)	Fz (kJ/mol/Å)	x (Å)	y (Å)	z (Å)
O1	181.5	152.2	-158.9	0.932	2.807	-0.797
C2	-217.5	-98.8	22.1	0.252	2.122	-0.132
N3	126.7	6.4	300.4	0.208	1.826	1.167
C4	-97.3	-12.1	91.4	-0.950	0.947	1.116
Si5	67.9	-45.7	-81.5	-2.454	1.474	2.190
C6	7.4	10.4	-225.4	-1.031	1.276	-0.361
C7	-41.8	142.4	54.2	-0.834	0.131	-1.422
C8	-39.1	-10.7	-4.5	0.300	-0.768	-1.091
C9	47.6	-110.2	22.7	0.038	-1.979	-0.477
C10	-293.7	106.5	-3.5	1.124	-2.865	-0.173
C11	137.9	59.7	-17.3	2.383	-2.506	-0.462
C12	68.2	50.5	-60.2	2.635	-1.259	-1.036
C13	-43.3	-29.2	21.6	1.619	-0.388	-1.375
H14	-60.1	-19.0	-106.8	0.825	2.062	1.970
H15	9.1	-21.6	12.0	-0.693	-0.096	1.274
H16	-16.8	34.4	-6.2	-2.805	2.831	1.798
H17	5.3	-1.7	50.1	-2.080	1.439	3.590
H18	-7.1	1.0	4.3	-3.559	0.536	1.922
H19	35.4	-43.8	30.3	-1.864	1.936	-0.684
H20	-29.0	-52.2	-3.7	-1.776	-0.386	-1.481
H21	11.2	2.8	11.8	-0.694	0.615	-2.393
H22	87.5	26.0	-11.7	-1.010	-2.288	-0.272
H23	0.4	-92.4	33.6	0.876	-3.769	0.313
H24	36.3	-13.4	-1.2	3.189	-3.166	-0.214
H25	0.1	-19.4	16.7	3.646	-0.956	-1.289
H26	23.2	-22.2	9.6	1.780	0.578	-1.847

## CN(C)[C@@H]1C[C@@H]1/C=C\CF

Energy above the relaxed shape: 209.3 kJ/mol

atom	Fx (kJ/mol/Å)	Fy (kJ/mol/Å)	Fz (kJ/mol/Å)	x (Å)	y (Å)	z (Å)
C1	-134.0	-401.2	-411.9	0.980	-1.953	0.038
N2	124.6	36.7	71.9	0.629	-1.117	-1.106
C3	-511.4	77.3	235.9	0.758	-1.766	-2.418
C4	-277.8	-171.9	-61.9	-0.621	-0.578	-0.859
C5	292.0	111.9	-228.0	-1.036	0.734	-1.395
C6	139.6	178.6	525.1	-0.869	0.573	0.006
C7	28.3	75.6	192.7	0.325	1.213	0.671
C8	-282.2	-255.2	-447.9	0.498	1.868	1.893
C9	-344.6	-476.4	288.0	-0.584	2.212	2.720
F10	31.1	93.5	-138.9	-0.392	1.632	4.103
H11	-25.8	118.7	210.3	0.971	-1.485	0.944
H12	92.9	240.9	64.1	0.316	-3.000	-0.015
H13	133.9	-24.4	35.2	1.921	-2.359	-0.224
H14	416.2	-135.5	-78.2	1.674	-2.083	-2.579
H15	15.2	95.4	-79.6	0.379	-1.107	-3.154
H16	32.8	-44.4	-1.3	0.021	-2.584	-2.455
H17	78.6	49.4	-32.6	-1.470	-1.322	-0.753
H18	-110.8	-62.5	46.5	-0.203	1.303	-1.900
H19	-237.8	28.0	-118.7	-1.976	0.904	-1.737
H20	7.3	-41.3	-92.1	-1.702	0.598	0.729
H21	57.4	-20.0	-68.3	1.248	1.099	0.157
H22	343.0	111.2	83.3	1.410	2.171	2.153
H23	154.4	100.1	-41.5	-1.575	1.654	2.513
H24	-23.1	315.5	47.7	-0.833	3.174	2.893

## CN(C)[C@@H]1C(=O)OC[C@@H]1c1ccc(Cl)cc1

Energy above the relaxed shape: 147.2 kJ/mol

atom	Fx (kJ/mol/Å)	Fy (kJ/mol/Å)	Fz (kJ/mol/Å)	x (Å)	y (Å)	z (Å)
C1	-273.2	205.6	47.4	0.018	-1.567	-2.895
N2	162.3	40.4	42.4	-0.119	-1.164	-1.507
C3	-83.5	96.6	42.4	-0.704	-2.179	-0.655
C4	-165.0	197.2	219.4	-0.768	0.072	-1.403
C5	237.3	91.4	-418.9	-0.079	1.334	-1.876
O6	-178.9	2.6	271.9	0.705	1.383	-2.849
O7	66.2	-204.3	11.3	-0.513	2.487	-1.275
C8	-17.4	181.8	-26.4	-1.361	2.047	-0.181
C9	146.0	4.3	-116.0	-1.063	0.596	0.092
C10	-397.0	-4.3	241.5	0.112	0.461	1.057
C11	332.7	-24.7	28.7	1.380	0.521	0.724
C12	-189.1	45.4	-484.5	2.436	0.451	1.748
C13	101.8	-27.1	340.6	2.041	0.325	2.980
Cl14	-21.9	-4.2	14.0	3.294	0.250	4.205
C15	12.5	26.8	193.4	0.713	0.265	3.391
C16	-218.2	-30.9	-401.3	-0.256	0.383	2.502
H17	19.6	8.2	-84.3	-1.034	-1.744	-3.190
H18	178.7	-273.7	-18.8	0.475	-2.464	-2.946
H19	-6.9	-7.0	18.9	0.495	-0.807	-3.507
H20	25.9	-61.7	-115.8	-0.676	-1.844	0.424
H21	12.8	-39.1	28.2	-0.169	-3.094	-0.835
H22	26.7	-18.4	3.1	-1.779	-2.320	-0.906
H23	52.2	-13.5	35.8	-1.769	0.110	-1.944
H24	-13.8	-83.1	-43.4	-1.191	2.776	0.647
H25	-41.2	-17.8	43.3	-2.354	2.196	-0.598
H26	-90.0	-95.4	72.7	-1.961	0.203	0.470
H27	28.5	7.8	-15.9	1.661	0.544	-0.313
H28	114.9	-3.3	28.0	3.406	0.524	1.350
H29	35.7	-21.1	25.7	0.438	0.234	4.431
H30	142.7	21.7	16.7	-1.362	0.306	2.707